Computed conformers of CN(C)C[C@H](C=O)[C@H]1CO1 (isolated molecules, atoms numbered as in the SMILES, hydrogens last, from a machine-learned potential, ±0.4 kJ/mol)

| conformer | shape | energy above the lowest (kJ/mol) |
| --- | --- | --- |
| 1 | C1-N2-C4-C5 -79°; N2-C4-C5-C6 -68°; C4-C5-C6-O7 -130°; C4-C5-C8-C9 -143° | 0.0 |
| 2 | C1-N2-C4-C5 -167°; N2-C4-C5-C6 178°; C4-C5-C6-O7 -9°; C4-C5-C8-C9 86° | 1.1 |
| 3 | C1-N2-C4-C5 66°; N2-C4-C5-C6 170°; C4-C5-C6-O7 -2°; C4-C5-C8-C9 -165° | 1.8 |
| 4 | C1-N2-C4-C5 158°; N2-C4-C5-C6 -70°; C4-C5-C6-O7 -38°; C4-C5-C8-C9 83° | 2.3 |